## Isomers (computed, gas phase, 298.15 K)

### C17H30N4OS2 (±1 kcal/mol)

| isomer | enthalpy above the lowest of these (kcal/mol) |
| --- | --- |
| Cc1snc(S[C@H]2CC[C@@H]3NCCC[C@H]3C2)c1N(N)[C@H](C)CCO | 0.0 |
| CC(C)(C)[C@H]1C[C@H](NN)CCN([C@H](O)[C@@H]2CSc3ncsc3C2)C1 | 2.2 |

### C9H12N2O3S (±0.2 kcal/mol)

| isomer | enthalpy above the lowest of these (kcal/mol) |
| --- | --- |
| C[S@](=O)C[C@H](N)c1ccc([N+](=O)[O-])cc1 | 0.0 |
| C[S@](=O)C[C@@H](N)c1ccc([N+](=O)[O-])cc1 | 0.7 |

### C10H13ClN4O4S (±0.9 kcal/mol)

| isomer | enthalpy above the lowest of these (kcal/mol) |
| --- | --- |
| NS(=O)(=O)[C@H](c1ccnc(Cl)n1)[C@H](C=O)[C@@H]1CNCO1 | 0.0 |
| CC[C@]1(S(=O)(=O)Nc2[nH]nnc2C#COC)OC[C@@H]1Cl | 87.6 |

### C10H16N6O6S (±0.3 kcal/mol)

| isomer | enthalpy above the lowest of these (kcal/mol) |
| --- | --- |
| NC(=O)[C@H]1CNCC[C@@H]1S(=O)(=O)[C@H](NO)C(=O)Nc1ncon1 | 0.0 |
| NC(=O)[C@H]1CNCC[C@@H]1S(=O)(=O)[C@@H](NO)C(=O)Nc1ncon1 | 0.1 |
| NC(=O)[C@H]1CNCC[C@H]1S(=O)(=O)[C@H](NO)C(=O)Nc1ncon1 | 1.0 |
| NC(=O)[C@H]1CNCC[C@H]1S(=O)(=O)[C@@H](NO)C(=O)Nc1ncon1 | 2.4 |

### C9H13NO (±0.2 kcal/mol)

| isomer | enthalpy above the lowest of these (kcal/mol) |
| --- | --- |
| CC(=O)/C=C/C=N/C1CCC1 | 0.0 |
| CC(=O)/C=C\C=N\C1CCC1 | 2.4 |
| CC(=O)/C=C/C=N\C1CCC1 | 4.1 |
| CC(=O)/C=C\C=N/C1CCC1 | 7.7 |

### C16H30N2O3S (±0.3 kcal/mol)

| isomer | enthalpy above the lowest of these (kcal/mol) |
| --- | --- |
| C[C@H]([C@H]1C[C@@H](NC(=O)[C@H]2CCCSC2)OC[C@H]1CO)N(C)C | 0.0 |
| C[C@H]([C@H]1C[C@H](NC(=O)[C@@H]2CCCSC2)OC[C@H]1CO)N(C)C | 1.0 |
| C[C@H]([C@H]1C[C@H](NC(=O)[C@H]2CCCSC2)OC[C@@H]1CO)N(C)C | 2.5 |
| C[C@H]([C@H]1C[C@H](NC(=O)[C@H]2CCCSC2)OC[C@H]1CO)N(C)C | 5.8 |

### C9H15N7O3SSi (±0.3 kcal/mol)

| isomer | enthalpy above the lowest of these (kcal/mol) |
| --- | --- |
| C=C[C@H](OC)[Si@](C)(CNN)c1noc(Sc2nnon2)n1 | 0.0 |
| C=C[C@H](OC)[Si@@](C)(CNN)c1noc(Sc2nnon2)n1 | 0.2 |

### C6H7NO4 (±0.2 kcal/mol)

| isomer | enthalpy above the lowest of these (kcal/mol) |
| --- | --- |
| COC(=O)CC(=O)/N=C/C=O | 0.0 |
| COC(=O)CC(=O)/N=C\C=O | 1.3 |